# Electron affinities of radicals, calculated (isolated molecules, 298.15 K, ±0.02 eV)

radical,anion,electron affinity (eV)
C=CCC(C)[CH]C(C)=O,C=CCC(C)[CH-]C(C)=O,1.847
[CH2]C(=O)CC(C)CC=C,C=CCC(C)CC([CH2-])=O,1.933
CC([CH]C=O)c1ccc(C#N)cc1,CC([CH-]C=O)c1ccc(C#N)cc1,2.402
[NH]C(=O)c1cc(S)cc(CO)c1,[NH-]C(=O)c1cc(S)cc(CO)c1,3.314
NC(=O)c1cc([S])cc(CO)c1,NC(=O)c1cc([S-])cc(CO)c1,2.786
CSC1[CH]C(=O)N(C#N)CC1,CSC1[CH-]C(=O)N(C#N)CC1,2.476
[C]#CCCCC(=O)OC,[C-]#CCCCC(=O)OC,3.005
C#CCC[CH]C(=O)OC,C#CCC[CH-]C(=O)OC,1.796
[O]C=CC=Cc1cccs1,[O-]C=CC=Cc1cccs1,2.092
O=C(OCBr)[C](O)Br,O=C(OCBr)[C-](O)Br,2.223
CC(C)(C)C1CCC(C[NH])CC1,CC(C)(C)C1CCC(C[NH-])CC1,0.785
CP(C)[CH]C(=O)C(=O)CS,CP(C)[CH-]C(=O)C(=O)CS,2.669
CP(C)CC(=O)C(=O)[CH]S,CP(C)CC(=O)C(=O)[CH-]S,2.394
CP(C)CC(=O)C(=O)C[S],CP(C)CC(=O)C(=O)C[S-],2.898
CS[C](N)C(=O)NCF,CS[C-](N)C(=O)NCF,1.542
CSC(N)C(=O)[N]CF,CSC(N)C(=O)[N-]CF,3.356